Computed vibrations (gas phase, harmonic):

C=C[C@]1(C#N)C[C@H]2[C@H](N1)[C@@H](N(C)c1nnns1)NC[C@@H]2C#N, C13H16N8S

Frequencies (harmonic, cm-1): 24, 41, 44, 56, 65, 78, 99, 110, 123, 140, 150, 180, 200, 224, 247, 258, 293, 324, 332, 337, 352, 358, 421, 442, 466, 486, 503, 526, 538, 550, 582, 593, 605, 628, 645, 665, 684, 703, 718, 724, 826, 852, 896, 922, 935, 967, 970, 983, 1008, 1012, 1013, 1043, 1057, 1078, 1089, 1106, 1112, 1143, 1146, 1156, 1159, 1176, 1184, 1192, 1208, 1231, 1275, 1284, 1296, 1307, 1310, 1327, 1335, 1351, 1357, 1369, 1382, 1394, 1422, 1430, 1443, 1456, 1456, 1494, 1497, 1500, 1509, 1519, 1577, 1689, 2288, 2291, 3011, 3023, 3028, 3041, 3052, 3056, 3064, 3106, 3119, 3135, 3147, 3149, 3158, 3250, 3492, 3552
Zero-point energy: 783 kJ/mol
Entropy at 298.15 K (vibrations below 60 cm^-1 counted as 60): 620.8 J/(mol K)
Rotational constants (GHz): 0.360, 0.184, 0.148

C=C[C@]1(C#N)C[C@H]2[C@@H](N1)[C@@H](N(C)c1nnns1)NC[C@H]2C#N, C13H16N8S

Frequencies (harmonic, cm-1): 16, 34, 54, 66, 72, 97, 112, 128, 139, 148, 158, 184, 206, 223, 245, 277, 288, 305, 317, 338, 343, 380, 391, 430, 444, 486, 511, 554, 572, 578, 586, 633, 645, 660, 672, 697, 709, 715, 739, 786, 830, 863, 881, 888, 917, 939, 950, 963, 967, 1000, 1021, 1025, 1029, 1068, 1070, 1096, 1112, 1124, 1141, 1155, 1158, 1160, 1192, 1222, 1232, 1248, 1278, 1287, 1297, 1308, 1317, 1326, 1338, 1353, 1361, 1367, 1392, 1408, 1412, 1435, 1440, 1449, 1457, 1495, 1499, 1502, 1510, 1524, 1574, 1691, 2274, 2292, 2961, 2969, 3017, 3019, 3055, 3076, 3078, 3083, 3109, 3137, 3152, 3175, 3177, 3248, 3522, 3530
Zero-point energy: 784 kJ/mol
Entropy at 298.15 K (vibrations below 60 cm^-1 counted as 60): 611.0 J/(mol K)
Rotational constants (GHz): 0.412, 0.193, 0.160

CCc1nc(O)cs1, C5H7NOS

Frequencies (harmonic, cm-1): 27, 137, 204, 261, 296, 341, 382, 425, 552, 574, 621, 677, 720, 724, 805, 884, 974, 1005, 1085, 1097, 1155, 1205, 1236, 1305, 1373, 1412, 1416, 1488, 1504, 1506, 1522, 1631, 3047, 3054, 3098, 3126, 3137, 3279, 3823
Zero-point energy: 306 kJ/mol
Entropy at 298.15 K (vibrations below 60 cm^-1 counted as 60): 369.0 J/(mol K)
Rotational constants (GHz): 2.922, 1.356, 0.984

c1nc2c([nH]1)[C@H]1CCCCC[C@H]1C2, C11H16N2

Frequencies (harmonic, cm-1): 48, 96, 156, 213, 239, 242, 299, 341, 362, 380, 436, 485, 495, 528, 584, 665, 688, 715, 740, 792, 813, 826, 850, 873, 909, 948, 962, 967, 996, 1019, 1043, 1067, 1089, 1097, 1119, 1136, 1158, 1166, 1207, 1220, 1231, 1246, 1259, 1282, 1300, 1309, 1328, 1353, 1360, 1372, 1381, 1384, 1397, 1399, 1402, 1403, 1471, 1485, 1488, 1491, 1500, 1503, 1508, 1523, 1648, 3007, 3011, 3014, 3015, 3017, 3020, 3029, 3036, 3059, 3061, 3062, 3069, 3070, 3086, 3256, 3679
Zero-point energy: 679 kJ/mol
Entropy at 298.15 K (vibrations below 60 cm^-1 counted as 60): 420.4 J/(mol K)
Rotational constants (GHz): 1.846, 0.548, 0.447

c1nc2c([nH]1)[C@H]1CCCCC[C@@H]1C2, C11H16N2

Frequencies (harmonic, cm-1): 74, 106, 134, 197, 221, 243, 298, 337, 353, 408, 449, 481, 490, 506, 577, 660, 682, 744, 746, 796, 801, 814, 832, 887, 918, 941, 965, 968, 1017, 1034, 1045, 1062, 1081, 1100, 1114, 1137, 1160, 1164, 1210, 1220, 1234, 1244, 1265, 1284, 1304, 1307, 1333, 1338, 1369, 1370, 1378, 1387, 1391, 1395, 1403, 1406, 1472, 1486, 1490, 1495, 1500, 1504, 1510, 1522, 1640, 2983, 3010, 3015, 3018, 3021, 3027, 3028, 3032, 3053, 3058, 3067, 3073, 3077, 3089, 3258, 3682
Zero-point energy: 679 kJ/mol
Entropy at 298.15 K (vibrations below 60 cm^-1 counted as 60): 420.3 J/(mol K)
Rotational constants (GHz): 1.789, 0.556, 0.448

C#CC[C@H](Br)Cc1ccncc1, C10H10BrN

Frequencies (harmonic, cm-1): 34, 66, 75, 117, 130, 199, 237, 261, 348, 376, 389, 411, 456, 502, 627, 650, 662, 668, 679, 759, 801, 847, 886, 894, 931, 958, 985, 1005, 1008, 1018, 1093, 1099, 1115, 1188, 1212, 1234, 1241, 1248, 1284, 1332, 1354, 1374, 1395, 1447, 1478, 1484, 1533, 1610, 1649, 2174, 3047, 3061, 3104, 3105, 3120, 3170, 3172, 3188, 3200, 3461
Zero-point energy: 455 kJ/mol
Entropy at 298.15 K (vibrations below 60 cm^-1 counted as 60): 452.0 J/(mol K)
Rotational constants (GHz): 0.801, 0.560, 0.363